Conformers of O=C(O)[C@@H](C[SiH3])c1ccncc1, calculated (isolated molecules, atoms numbered as in the SMILES, hydrogens last, ±0.004 eV):

conformer,shape,relative energy (eV)
1,O1-C2-O3-H13 -2°; O1-C2-C4-C5 -29°; C2-C4-C5-Si6 177°; C2-C4-C7-C8 -55°,0.000
2,O1-C2-O3-H13 -2°; O1-C2-C4-C5 -33°; C2-C4-C5-Si6 -69°; C2-C4-C7-C8 123°,0.013
3,O1-C2-O3-H13 1°; O1-C2-C4-C5 132°; C2-C4-C5-Si6 -63°; C2-C4-C7-C8 107°,0.062
4,O1-C2-O3-H13 -1°; O1-C2-C4-C5 -6°; C2-C4-C5-Si6 75°; C2-C4-C7-C8 149°,0.068
5,O1-C2-O3-H13 0°; O1-C2-C4-C5 -121°; C2-C4-C5-Si6 62°; C2-C4-C7-C8 -45°,0.106